Distorted molecules: calculated forces (eV/Å, ±0.009) and positions (Å); atoms in the order of the SMILES, hydrogens last

C=CCc1cccc(/C=C\P(C)C)c1:

Energy above the relaxed shape: 2.848 eV

atom Fx Fy Fz x y z
C1 0.556 -0.615 0.867 1.195 2.922 0.364
C2 -0.305 0.771 -1.543 1.262 2.955 -0.955
C3 2.765 -1.561 1.327 1.500 1.844 -1.935
C4 -0.985 -1.444 -0.288 1.728 0.513 -1.192
C5 -5.498 3.321 -2.285 3.012 0.010 -0.767
C6 7.200 -2.915 2.431 3.046 -1.101 -0.078
C7 -5.391 -2.521 0.359 2.057 -1.902 0.197
C8 -1.041 -2.346 1.791 0.763 -1.496 -0.287
C9 -0.570 -1.338 0.393 -0.425 -2.361 0.068
C10 3.090 -4.798 0.374 -1.769 -2.033 0.216
P11 -2.568 2.643 -2.117 -2.518 -0.550 0.115
C12 1.597 -0.297 5.224 -4.159 -0.917 0.792
C13 0.071 4.084 2.338 -1.767 0.411 1.377
C14 5.237 1.224 0.501 0.552 -0.331 -0.962
H15 -0.006 -0.343 -0.286 1.031 3.814 0.970
H16 -0.351 0.604 -0.075 1.439 1.973 0.870
H17 -0.161 0.391 0.480 1.114 3.869 -1.522
H18 -2.117 -0.073 0.357 2.514 2.048 -2.480
H19 0.139 0.409 -0.595 0.633 1.681 -2.561
H20 2.872 1.663 -0.533 3.797 0.595 -0.994
H21 -1.946 0.834 -0.576 4.107 -1.473 0.267
H22 0.418 1.147 -0.612 2.077 -2.868 0.764
H23 -0.058 2.021 -0.524 -0.214 -3.481 0.288
H24 0.573 1.129 -0.234 -2.402 -2.942 0.435
H25 -0.433 0.762 -0.317 -4.677 -0.017 1.039
H26 -0.046 0.991 -2.801 -4.046 -1.396 1.948
H27 -1.018 -1.262 -1.557 -4.790 -1.591 0.332
H28 -0.955 -0.446 0.015 -0.751 0.798 1.100
H29 -0.075 -0.318 -0.126 -1.659 -0.059 2.358
H30 1.454 -2.667 -1.005 -2.408 1.445 1.640
H31 -2.445 0.952 -0.986 -0.393 -0.038 -1.190

C/C(=C/S)CC(=O)O:

Energy above the relaxed shape: 0.150 eV

atom Fx Fy Fz x y z
C1 -0.027 -0.627 0.103 -0.905 1.314 0.999
C2 -1.355 -0.946 -0.044 0.025 0.693 -0.015
C3 0.315 -0.270 -0.148 1.181 1.252 -0.333
S4 0.363 0.616 -0.353 2.367 0.499 -1.383
C5 0.468 1.306 -0.174 -0.473 -0.617 -0.642
C6 -0.170 1.153 -1.035 -0.341 -1.778 0.279
O7 0.679 -0.171 1.982 0.046 -1.726 1.393
O8 -0.527 -0.676 -1.250 -0.732 -2.879 -0.320
H9 0.262 0.222 0.081 -1.899 1.447 0.549
H10 0.303 0.657 -0.452 -1.061 0.603 1.845
H11 -0.311 -0.272 0.089 -0.495 2.271 1.343
H12 0.146 0.478 0.183 1.490 2.150 0.154
H13 -0.165 -0.604 0.162 2.863 1.672 -1.867
H14 -0.045 0.025 0.100 0.072 -0.844 -1.563
H15 -0.024 0.104 0.016 -1.526 -0.544 -0.919
H16 0.085 -0.995 0.742 -0.610 -3.581 0.298

C=C[C@H](C#N)C[C@H](C=C)B(O)O:

Energy above the relaxed shape: 6.620 eV

atom Fx Fy Fz x y z
C1 -2.387 -5.323 -1.617 -1.976 1.532 1.525
C2 2.362 5.377 0.622 -2.144 0.395 0.557
C3 -2.603 -3.483 3.280 -1.372 0.497 -0.933
C4 -4.288 -1.981 -4.759 -2.430 0.479 -1.905
N5 3.965 1.500 4.067 -3.275 0.216 -2.750
C6 0.294 5.140 -1.807 -0.386 -0.783 -1.021
C7 3.535 -4.228 -0.402 0.600 -0.575 0.059
C8 2.652 4.436 -3.443 1.427 0.538 -0.104
C9 1.290 2.767 1.773 1.793 1.420 0.828
B10 5.846 7.937 2.510 1.623 -1.969 0.030
O11 -3.352 5.743 2.024 3.157 -1.936 0.339
O12 -5.595 -7.198 -4.625 1.333 -3.089 -0.356
H13 -0.694 -0.667 0.947 -1.334 2.371 1.171
H14 2.167 1.067 -3.035 -2.617 1.367 2.583
H15 -0.492 -0.463 0.738 -2.784 -0.452 0.593
H16 1.966 2.137 -0.235 -0.984 1.439 -0.880
H17 -1.644 -1.998 -0.437 -0.902 -1.642 -0.791
H18 -0.995 -1.049 2.418 0.118 -0.651 -2.101
H19 -2.128 -0.278 1.401 0.489 -0.585 1.106
H20 -0.782 -1.064 2.360 1.777 0.865 -1.209
H21 -1.140 -2.410 -0.646 2.419 2.416 0.722
H22 -0.200 -0.687 -0.865 1.520 1.394 1.907
H23 -0.647 -5.185 -2.303 3.302 -0.731 0.850
H24 2.869 -0.092 2.035 0.442 -3.136 -0.915

COCCO/C=C/CO:

Energy above the relaxed shape: 0.847 eV

atom Fx Fy Fz x y z
C1 2.695 0.218 0.170 0.420 -4.174 -0.429
O2 0.040 -0.613 0.368 0.574 -2.761 -0.622
C3 3.057 1.328 -0.456 -0.233 -2.029 0.294
C4 -0.724 -1.513 0.479 0.082 -0.528 0.010
O5 0.021 0.290 -1.090 -0.690 0.186 0.966
C6 -2.827 -0.270 2.584 -0.536 1.525 0.826
C7 0.410 2.479 0.143 0.186 2.225 -0.004
C8 -4.127 -3.384 -0.573 0.174 3.770 0.060
O9 -0.901 0.188 -1.561 -0.270 4.343 -1.129
H10 -1.807 -0.833 -0.080 -0.571 -4.401 -0.650
H11 -0.642 0.603 0.719 1.086 -4.686 -1.177
H12 -0.562 0.705 -1.172 0.740 -4.541 0.605
H13 -0.762 0.173 -0.237 0.115 -2.287 1.311
H14 -1.705 -0.572 0.160 -1.249 -2.163 0.085
H15 -0.055 -0.027 0.846 -0.133 -0.275 -1.055
H16 1.126 -0.216 -0.373 1.085 -0.279 0.271
H17 0.879 -0.032 -0.766 -1.242 1.983 1.564
H18 0.959 -0.573 -1.175 0.859 1.772 -0.655
H19 0.071 0.154 0.660 -0.490 4.067 0.856
H20 4.280 1.620 0.960 1.091 4.116 0.152
H21 0.572 0.272 0.395 -1.069 3.889 -1.447

C=CCC(CP(C)C)(OC)OC:

Energy above the relaxed shape: 5.138 eV

atom Fx Fy Fz x y z
C1 -1.777 -6.859 -0.514 3.000 2.049 0.512
C2 10.240 2.357 4.241 2.046 0.978 0.152
C3 -8.547 -0.679 -4.835 0.866 1.265 -0.341
C4 0.013 4.712 0.057 -0.376 0.546 0.338
C5 0.866 -3.496 -1.589 -0.424 -0.869 0.335
P6 2.742 5.257 -0.174 -0.619 -1.750 -1.423
C7 -2.029 -3.935 2.866 -0.902 -3.312 -0.875
C8 -5.182 -1.178 -4.900 1.327 -1.862 -1.733
O9 -1.466 0.231 -1.420 -1.453 1.156 -0.302
C10 -2.081 -1.315 -0.173 -2.740 0.695 0.043
O11 1.219 0.658 2.060 -0.449 0.929 1.688
C12 -9.095 -4.460 -6.480 -0.314 2.351 2.123
H13 0.057 2.111 -0.106 2.608 2.988 0.341
H14 -1.263 1.094 -0.528 3.994 1.708 0.924
H15 0.177 0.081 -0.139 2.319 -0.046 0.379
H16 -0.057 1.853 0.895 0.568 2.263 -0.473
H17 0.639 -0.767 1.123 0.685 1.072 -1.464
H18 -0.624 -0.765 0.239 0.579 -1.137 0.703
H19 0.088 -0.007 0.432 -1.234 -1.254 0.941
H20 -0.317 0.213 0.287 -0.792 -4.054 -1.680
H21 -0.579 -0.001 -0.490 -0.210 -3.605 -0.046
H22 2.359 -0.239 -1.055 -2.016 -3.336 -0.431
H23 0.731 0.821 0.003 1.730 -0.945 -2.054
H24 2.117 -1.687 3.258 1.732 -2.457 -1.048
H25 0.733 1.537 1.248 1.213 -2.595 -2.654
H26 1.305 1.780 0.665 -3.090 -0.353 -0.398
H27 0.071 0.160 -0.734 -2.855 0.620 1.150
H28 1.480 -0.393 0.545 -3.555 1.374 -0.369
H29 1.427 -1.163 2.524 -1.146 2.915 1.343
H30 -1.172 0.326 4.713 -0.631 2.341 3.045
H31 7.926 3.748 -2.021 0.406 2.836 1.804

CC(C)(C)C(=O)CC(=O)c1ccco1:

Energy above the relaxed shape: 10.565 eV

atom Fx Fy Fz x y z
C1 -10.420 -11.043 -4.234 2.716 0.428 -1.287
C2 5.349 -8.845 11.691 1.227 1.014 -1.154
C3 -1.571 1.945 1.846 1.375 1.600 0.386
C4 2.947 5.924 -8.460 0.792 2.006 -1.863
C5 0.319 2.148 -3.069 0.262 -0.224 -0.872
O6 0.579 -1.050 0.736 0.615 -1.359 -0.927
C7 -0.613 0.412 0.301 -1.194 0.177 -0.972
C8 2.092 0.635 5.908 -2.051 -0.938 -0.445
O9 -3.593 -2.392 -4.334 -2.820 -1.587 -0.997
C10 9.815 21.628 -16.659 -1.956 -1.429 1.115
C11 -9.618 -19.885 8.510 -2.266 -2.375 1.621
C12 -0.911 -0.635 3.586 -1.773 -2.254 2.947
C13 -3.389 -4.057 -5.898 -1.097 -1.074 2.942
O14 -4.101 -1.818 1.732 -0.861 -0.578 1.684
H15 0.579 0.951 3.462 2.677 -0.083 -2.472
H16 8.734 11.680 -1.082 3.211 1.137 -1.358
H17 -0.303 -0.528 0.176 3.042 -0.250 -0.529
H18 -0.864 0.511 -1.497 1.757 0.917 1.226
H19 -1.373 -1.407 -0.533 2.122 2.498 0.436
H20 3.249 -1.388 -0.995 0.243 2.091 0.774
H21 -1.978 -0.758 1.517 1.627 2.790 -2.166
H22 -3.954 2.439 1.345 -0.142 2.259 -1.684
H23 -0.413 -0.582 -1.989 0.699 1.625 -2.843
H24 0.601 0.361 1.993 -1.487 0.285 -2.093
H25 -0.733 -0.960 -1.297 -1.232 1.092 -0.291
H26 2.336 2.014 1.487 -3.070 -3.151 1.131
H27 0.966 1.216 -2.118 -2.110 -2.847 3.898
H28 6.271 3.485 7.874 -0.557 -0.864 3.636